Conformers of O=COC[C@@H]1CO1 (calculated, isolated molecules, atoms numbered as in the SMILES, hydrogens last, machine-learned potential, ±0.1 kcal/mol):

| conformer | shape | ΔE (kcal/mol) |
| --- | --- | --- |
| 1 | O1-C2-O3-C4 0°; C2-O3-C4-C5 86°; O3-C4-C5-C6 -101° | 0.00 |
| 2 | O1-C2-O3-C4 -1°; C2-O3-C4-C5 80°; O3-C4-C5-C6 147° | 0.01 |
| 3 | O1-C2-O3-C4 0°; C2-O3-C4-C5 -180°; O3-C4-C5-C6 152° | 0.13 |
| 4 | O1-C2-O3-C4 1°; C2-O3-C4-C5 -76°; O3-C4-C5-C6 -82° | 0.36 |
| 5 | O1-C2-O3-C4 -1°; C2-O3-C4-C5 -178°; O3-C4-C5-C6 -95° | 0.54 |